**Effects of one substituent, computed (isolated molecules, 298.15 K, ±0.02 eV)**

Bond dissociation enthalpy:

| substituent | molecule | product | bond dissociation enthalpy (eV) |
| --- | --- | --- | --- |
| ethynyl | C#CC(C=C)NC(=O)c1ccccc1 | C#C[CH]C=C + [NH]C(=O)c1ccccc1 | 3.085 |
| cyano | C=CC(C#N)NC(=O)c1ccccc1 | C=C[CH]C#N + [NH]C(=O)c1ccccc1 | 3.138 |
| phenyl | C=CC(NC(=O)c1ccccc1)c1ccccc1 | C=C[CH]c1ccccc1 + [NH]C(=O)c1ccccc1 | 3.143 |
| acetyl | C=CC(NC(=O)c1ccccc1)C(C)=O | C=C[CH]C(C)=O + [NH]C(=O)c1ccccc1 | 3.253 |
| formyl | C=CC(C=O)NC(=O)c1ccccc1 | C=C[CH]C=O + [NH]C(=O)c1ccccc1 | 3.267 |
| amino | C=CC(N)NC(=O)c1ccccc1 | C=C[CH]N + [NH]C(=O)c1ccccc1 | 3.322 |
| tert-butyl | C=CC(NC(=O)c1ccccc1)C(C)(C)C | C=C[CH]C(C)(C)C + [NH]C(=O)c1ccccc1 | 3.472 |
| ethyl | C=CC(CC)NC(=O)c1ccccc1 | C=C[CH]CC + [NH]C(=O)c1ccccc1 | 3.500 |
| acetoxy | C=CC(NC(=O)c1ccccc1)OC(C)=O | C=C[CH]OC(C)=O + [NH]C(=O)c1ccccc1 | 3.526 |
| hydroxy | C=CC(O)NC(=O)c1ccccc1 | C=C[CH]O + [NH]C(=O)c1ccccc1 | 3.534 |
| methylsulfonyl | C=CC(NC(=O)c1ccccc1)S(C)(=O)=O | C=C[CH]S(C)(=O)=O + [NH]C(=O)c1ccccc1 | 3.581 |
| hydroxymethyl | C=CC(CO)NC(=O)c1ccccc1 | C=C[CH]CO + [NH]C(=O)c1ccccc1 | 3.616 |

| substituent | molecule | product | bond dissociation enthalpy (eV) |
| --- | --- | --- | --- |
| fluoro | O=NOCC(=O)NCF | O=[C]CON=O + [NH]CF | 4.245 |
| chloro | O=NOCC(=O)NCCl | O=[C]CON=O + [NH]CCl | 4.267 |
| carbamoyl | NC(=O)CNC(=O)CON=O | [NH]CC(N)=O + O=[C]CON=O | 4.277 |
| H | CNC(=O)CON=O | C[NH] + O=[C]CON=O | 4.318 |
| methyl | CCNC(=O)CON=O | CC[NH] + O=[C]CON=O | 4.323 |
| methoxy | COCNC(=O)CON=O | COC[NH] + O=[C]CON=O | 4.330 |
| benzyl | O=NOCC(=O)NCCc1ccccc1 | O=[C]CON=O + [NH]CCc1ccccc1 | 4.398 |
| acetamido | CC(=O)NCNC(=O)CON=O | CC(=O)NC[NH] + O=[C]CON=O | 4.401 |

Deprotonation enthalpy:

| substituent | molecule | product | deprotonation enthalpy (eV) |
| --- | --- | --- | --- |
| acetamido | CC(=O)NCC(C)CC(N)=O | CC(=O)NCC(C)[CH-]C(N)=O | 15.603 |
| hydroxymethyl | CC(CCO)CC(N)=O | CC([CH-]C(N)=O)CCO | 15.704 |
| bromo | CC(CBr)CC(N)=O | CC([CH-]C(N)=O)CBr | 15.782 |
| hydroxy | CC(CO)CC(N)=O | CC([CH-]C(N)=O)CO | 15.783 |
| carbamoyl | CC(CC(N)=O)CC(N)=O | CC([CH-]C(N)=O)CC(N)=O | 15.794 |
| chloro | CC(CCl)CC(N)=O | CC([CH-]C(N)=O)CCl | 15.842 |
| acetyl | CC(=O)CC(C)CC(N)=O | CC(=O)CC(C)[CH-]C(N)=O | 15.940 |
| methoxycarbonyl | COC(=O)CC(C)CC(N)=O | COC(=O)CC(C)[CH-]C(N)=O | 16.081 |
| ethyl | CCCC(C)CC(N)=O | CCCC(C)[CH-]C(N)=O | 16.110 |
| cyclopropyl | CC(CC(N)=O)CC1CC1 | CC([CH-]C(N)=O)CC1CC1 | 16.161 |
| dimethylamino | CC(CC(N)=O)CN(C)C | CC([CH-]C(N)=O)CN(C)C | 16.235 |
| H | CC(C)CC(N)=O | CC(C)[CH-]C(N)=O | 16.238 |